## Geometry, calculated (isolated molecules, Å, at the energy minimum)

27
C11H12O4
C 2.961 0.692 0.877
C -2.061 -4.393 -0.715
H -0.959 2.932 0.938
H -1.291 1.444 -1.083
H 4.574 1.487 -0.296
C 0.818 1.789 0.631
H 3.175 3.247 -1.334
C -1.505 1.124 -0.065
C -1.290 -0.360 0.057
C 3.528 1.570 -0.040
O -1.258 -0.900 -1.206
H 1.175 0.114 1.921
C 2.742 2.558 -0.623
H -1.329 -4.729 -1.443
H 0.791 3.440 -0.739
O -1.098 -2.320 -1.133
H -3.004 -4.911 -0.847
O -1.182 -0.995 1.061
C -0.650 1.887 0.949
H -1.674 -4.594 0.282
C 1.615 0.801 1.211
O -3.325 -2.328 -0.684
C -2.301 -2.920 -0.834
H -0.849 1.491 1.944
H -2.567 1.290 0.124
C 1.397 2.664 -0.288
H 3.565 -0.079 1.334

Structure: CC(=O)OOC(=O)CCc1ccccc1

15
C5H5N3O2
N -1.156 0.727 0.441
N 0.770 -0.236 -0.076
H 0.421 -2.195 -1.875
H -0.424 2.169 1.874
H -2.140 0.924 0.439
C -0.646 -2.046 -1.947
C -1.249 -1.102 -1.221
O 3.216 0.455 0.967
H -2.319 -0.950 -1.291
C -0.213 1.368 1.192
C -0.526 -0.232 -0.308
C 0.952 0.744 0.841
O 2.277 1.974 2.208
H -1.214 -2.674 -2.616
N 2.251 1.074 1.373

Structure: C=Cc1nc([N+](=O)[O-])c[nH]1

40
C13H17N3O5S2
S 0.241 -0.683 -3.420
C -0.358 -1.369 -0.855
C -0.807 1.912 0.769
H 1.107 1.506 1.322
H 1.570 -1.191 0.093
C 0.764 -3.187 4.936
H 1.986 0.887 -3.531
H 0.300 3.698 1.075
C 1.121 0.661 -4.149
N -1.459 2.810 -3.335
O 1.184 -1.754 -3.265
H -0.908 -0.426 1.682
S -2.185 1.174 -0.172
O -0.975 -0.903 -4.154
C -1.523 0.685 -1.804
H -2.303 0.029 -2.197
H -1.326 2.052 1.735
H 1.115 -3.780 5.760
N 1.444 -2.068 4.496
H -1.145 -4.073 4.156
O 1.835 0.366 2.974
H -1.402 -1.472 -0.555
C -0.215 -0.124 -1.756
N 0.339 1.045 0.846
H 1.439 0.286 -5.120
C 0.734 -1.630 3.507
C -1.485 1.856 -2.679
C 0.981 -0.433 2.665
O 0.358 3.267 -0.904
H -0.219 3.537 -1.622
C 0.140 -0.276 1.407
C -0.342 -3.361 4.175
H 0.600 0.512 -1.416
C 0.531 -1.357 0.387
H -0.101 -2.254 -1.434
H 0.474 1.524 -4.266
H -1.240 3.945 0.244
C -0.366 3.296 0.307
H 0.475 -2.342 0.851
O -0.377 -2.368 3.247

Structure: CS(=O)(=O)[C@@H]1CC[C@@H](C(=O)c2ncco2)N[C@@H](CO)S[C@H]1C#N